## Geometry, computed (gas phase, Å, at the energy minimum)

### COC(=O)N/C(=C\n1nnc(C(F)F)n1)n1ncnn1, C7H7F2N9O2

Rotational constants (GHz): 0.569, 0.189, 0.149

27
COC(=O)N/C(=C\n1nnc(C(F)F)n1)n1ncnn1
C -1.77 -2.62 -2.31
O -1.86 -2.17 -0.95
C -1.23 -1.02 -0.72
O -0.64 -0.36 -1.54
N -1.36 -0.69 0.62
C -0.85 0.47 1.14
C 0.34 1.04 0.93
N 1.38 0.42 0.23
N 1.58 -0.89 0.17
N 2.65 -1.07 -0.55
C 3.06 0.17 -0.91
C 4.26 0.46 -1.75
F 4.12 -0.12 -2.97
F 5.37 -0.07 -1.18
N 2.29 1.13 -0.44
N -1.75 1.13 2.02
N -1.45 2.22 2.72
C -2.57 2.42 3.38
N -3.51 1.49 3.12
N -2.97 0.67 2.25
H -0.73 -2.75 -2.59
H -2.24 -1.90 -2.97
H -2.30 -3.57 -2.33
H -2.08 -1.17 1.14
H 0.57 2.02 1.31
H 4.40 1.53 -1.88
H -2.71 3.24 4.06

### C=CCCOS(=O)(=O)c1ccccc1, C10H12O3S

Rotational constants (GHz): 0.718, 0.607, 0.428

26
C=CCCOS(=O)(=O)c1ccccc1
C 1.00 -2.10 -1.91
C 1.43 -0.90 -1.54
C 1.29 0.34 -2.37
C 0.47 1.40 -1.68
O -0.89 0.91 -1.60
S -1.76 1.42 -0.38
O -3.07 0.94 -0.65
O -1.50 2.80 -0.16
C -1.08 0.51 0.96
C -0.32 1.17 1.92
C 0.23 0.43 2.97
C 0.02 -0.94 3.04
C -0.75 -1.58 2.07
C -1.30 -0.86 1.02
H 1.12 -2.97 -1.27
H 0.51 -2.26 -2.86
H 1.90 -0.78 -0.57
H 2.28 0.77 -2.57
H 0.84 0.10 -3.34
H 0.85 1.60 -0.68
H 0.45 2.34 -2.24
H -0.18 2.24 1.85
H 0.81 0.93 3.73
H 0.44 -1.51 3.86
H -0.91 -2.65 2.13
H -1.90 -1.34 0.26

### CC(=O)Oc1ccc2ccc(C(C)C)cc2n1, C14H15NO2

Rotational constants (GHz): 1.293, 0.207, 0.192

32
CC(=O)Oc1ccc2ccc(C(C)C)cc2n1
C -2.20 4.74 3.12
C -1.87 4.02 1.85
O -2.46 4.11 0.81
O -0.80 3.20 2.04
C -0.38 2.43 0.97
C 0.09 3.07 -0.20
C 0.57 2.28 -1.20
C 0.57 0.87 -1.03
C 1.05 -0.02 -2.02
C 1.03 -1.38 -1.79
C 0.53 -1.91 -0.58
C 0.52 -3.40 -0.35
C 1.94 -3.97 -0.33
C -0.33 -4.12 -1.40
C 0.06 -1.05 0.38
C 0.07 0.35 0.18
N -0.41 1.15 1.18
H -2.51 4.01 3.87
H -3.00 5.45 2.94
H -1.32 5.25 3.50
H 0.06 4.15 -0.27
H 0.95 2.71 -2.12
H 1.44 0.37 -2.95
H 1.40 -2.05 -2.56
H 0.06 -3.57 0.62
H 2.43 -3.82 -1.29
H 1.92 -5.04 -0.12
H 2.54 -3.48 0.44
H -1.35 -3.74 -1.42
H 0.10 -4.00 -2.40
H -0.37 -5.19 -1.19
H -0.33 -1.42 1.32

### CS(=O)(=O)[SiH2]OCC=O, C3H8O4SSi

Rotational constants (GHz): 1.938, 0.990, 0.868

17
CS(=O)(=O)[SiH2]OCC=O
C 0.36 1.90 1.38
S -0.24 1.53 -0.25
O 0.90 1.14 -1.05
O -1.03 2.67 -0.66
Si -1.57 -0.24 -0.14
O -0.95 -1.43 -1.06
C 0.37 -1.87 -1.21
C 1.18 -1.73 0.04
O 0.74 -1.20 1.03
H -0.48 2.15 2.02
H 1.01 2.76 1.25
H 0.91 1.04 1.76
H -1.87 -0.54 1.26
H -2.78 0.19 -0.86
H 0.88 -1.31 -2.00
H 0.36 -2.93 -1.50
H 2.21 -2.12 0.00

### Fc1cc(Nc2cccc3ccoc23)cc2ncccc12, C17H11FN2O

Rotational constants (GHz): 0.747, 0.154, 0.134

32
Fc1cc(Nc2cccc3ccoc23)cc2ncccc12
F -0.97 -3.58 2.80
C -0.37 -2.64 2.06
C -1.12 -1.66 1.50
C -0.48 -0.66 0.71
N -1.32 0.31 0.17
C -0.94 1.45 -0.55
C 0.16 2.25 -0.26
C 0.43 3.40 -1.01
C -0.38 3.81 -2.05
C -1.51 3.04 -2.34
C -2.60 3.09 -3.29
C -3.37 2.02 -3.03
O -2.89 1.26 -2.00
C -1.75 1.89 -1.59
C 0.88 -0.70 0.52
C 1.65 -1.72 1.12
N 3.00 -1.72 0.90
C 3.71 -2.67 1.45
C 3.18 -3.71 2.25
C 1.83 -3.73 2.48
C 1.03 -2.72 1.91
H -2.18 -1.63 1.67
H -2.26 0.01 -0.00
H 0.81 1.99 0.56
H 1.30 3.99 -0.75
H -0.16 4.71 -2.62
H -2.77 3.84 -4.05
H -4.28 1.66 -3.48
H 1.40 0.02 -0.10
H 4.77 -2.64 1.25
H 3.84 -4.46 2.67
H 1.37 -4.50 3.09

### CC(C)[C@@]1(CN)CNC[C@@H](C)C1, C10H22N2

Rotational constants (GHz): 1.259, 0.668, 0.624

34
CC(C)[C@@]1(CN)CNC[C@@H](C)C1
C -0.16 -2.61 0.69
C 0.91 -1.60 0.26
C 1.82 -2.28 -0.76
C 0.34 -0.24 -0.22
C 1.49 0.64 -0.74
N 2.52 0.87 0.27
C -0.69 -0.42 -1.35
N -1.39 0.79 -1.75
C -2.04 1.44 -0.61
C -1.10 1.74 0.56
C -1.87 2.31 1.74
C -0.36 0.47 0.96
H 0.33 -3.47 1.16
H -0.86 -2.21 1.42
H -0.72 -2.98 -0.16
H 1.51 -1.38 1.15
H 2.69 -1.68 -1.03
H 1.27 -2.51 -1.68
H 2.18 -3.23 -0.36
H 1.09 1.62 -1.02
H 1.87 0.19 -1.67
H 3.16 1.58 -0.05
H 3.07 0.03 0.41
H -0.20 -0.84 -2.24
H -1.45 -1.13 -1.03
H -0.76 1.44 -2.19
H -2.52 2.35 -0.96
H -2.83 0.77 -0.26
H -0.38 2.50 0.23
H -2.40 3.23 1.46
H -1.21 2.54 2.57
H -2.62 1.59 2.09
H 0.38 0.69 1.73
H -1.10 -0.21 1.40